# Computed conformers (gas phase, atoms numbered as in the SMILES, hydrogens last, from a machine-learned potential, ±0.1 kcal/mol)

## CC(=O)c1cnc(N(C)C)c(S)c1SC/C=N/c1nnc[nH]1

conformer	shape	ΔE (kcal/mol)
1	C1-C2-C4-C5 -136°; N6-C7-N8-C9 -108°; C7-C11-S12-H33 9°; C11-C13-S14-C15 -77°; C13-S14-C15-C16 -80°; hydrogen bond N22-H···O3 2.07 Å	0.00
2	C1-C2-C4-C5 -135°; N6-C7-N8-C9 112°; C7-C11-S12-H33 -7°; C11-C13-S14-C15 92°; C13-S14-C15-C16 -45°	1.36
3	C1-C2-C4-C5 13°; N6-C7-N8-C9 17°; C7-C11-S12-H33 13°; C11-C13-S14-C15 86°; C13-S14-C15-C16 48°	1.60
4	C1-C2-C4-C5 128°; N6-C7-N8-C9 110°; C7-C11-S12-H33 -180°; C11-C13-S14-C15 101°; C13-S14-C15-C16 -57°	1.88
5	C1-C2-C4-C5 -127°; N6-C7-N8-C9 23°; C7-C11-S12-H33 15°; C11-C13-S14-C15 72°; C13-S14-C15-C16 59°	2.59

## CC(=O)c1cnc(N(C)C)c(S)c1SC/C=N\c1nnc[nH]1

conformer	shape	ΔE (kcal/mol)
1	C1-C2-C4-C5 -139°; N6-C7-N8-C9 108°; C7-C11-S12-H33 -14°; C11-C13-S14-C15 -80°; C13-S14-C15-C16 -84°	0.00
2	C1-C2-C4-C5 -133°; N6-C7-N8-C9 -123°; C7-C11-S12-H33 167°; C11-C13-S14-C15 -75°; C13-S14-C15-C16 -86°; hydrogen bond N22-H···O3 2.20 Å	0.20
3	C1-C2-C4-C5 1°; N6-C7-N8-C9 114°; C7-C11-S12-H33 -10°; C11-C13-S14-C15 -114°; C13-S14-C15-C16 69°	0.69
4	C1-C2-C4-C5 -138°; N6-C7-N8-C9 19°; C7-C11-S12-H33 13°; C11-C13-S14-C15 98°; C13-S14-C15-C16 -59°	3.17
5	C1-C2-C4-C5 -125°; N6-C7-N8-C9 22°; C7-C11-S12-H33 15°; C11-C13-S14-C15 -138°; C13-S14-C15-C16 50°	3.61

## c1cc(CC[C@@H]2CCCS2)cc(C[C@@]23CCCC[C@@H]2CCN3)c1

conformer	shape	ΔE (kcal/mol)
1	C2-C3-C4-C5 83°; C3-C4-C5-C6 60°; C4-C5-C6-C7 179°; C11-C12-C13-C14 95°; C12-C13-C14-C15 -53°; C13 on C14 axial; N22 on C14 equatorial; C20 on C19 axial	0.00
2	C2-C3-C4-C5 73°; C3-C4-C5-C6 62°; C4-C5-C6-C7 -87°; C11-C12-C13-C14 102°; C12-C13-C14-C15 -169°; C13 on C14 axial; N22 on C14 equatorial; C20 on C19 axial	0.59
3	C2-C3-C4-C5 -70°; C3-C4-C5-C6 -60°; C4-C5-C6-C7 -65°; C11-C12-C13-C14 63°; C12-C13-C14-C15 45°; C13 on C14 axial; N22 on C14 equatorial; C20 on C19 axial	0.67
4	C2-C3-C4-C5 -88°; C3-C4-C5-C6 -179°; C4-C5-C6-C7 -74°; C11-C12-C13-C14 104°; C12-C13-C14-C15 -171°; C13 on C14 axial; N22 on C14 equatorial; C20 on C19 axial	1.59
5	C2-C3-C4-C5 -88°; C3-C4-C5-C6 -179°; C4-C5-C6-C7 -65°; C11-C12-C13-C14 -100°; C12-C13-C14-C15 52°	3.11

## c1cc(CC[C@@H]2CCCS2)cc(C[C@@]23CCCC[C@H]2CCN3)c1

conformer	shape	ΔE (kcal/mol)
1	C2-C3-C4-C5 93°; C3-C4-C5-C6 177°; C4-C5-C6-C7 -179°; C11-C12-C13-C14 -89°; C12-C13-C14-C15 68°; C13 on C14 axial; N22 on C14 equatorial; C20 on C19 equatorial	0.00
2	C2-C3-C4-C5 -104°; C3-C4-C5-C6 60°; C4-C5-C6-C7 178°; C11-C12-C13-C14 99°; C12-C13-C14-C15 176°; C13 on C14 axial; N22 on C14 equatorial; C20 on C19 equatorial	2.94
3	C2-C3-C4-C5 90°; C3-C4-C5-C6 175°; C4-C5-C6-C7 -179°; C11-C12-C13-C14 97°; C12-C13-C14-C15 171°; C13 on C14 axial; N22 on C14 equatorial; C20 on C19 equatorial	3.15
4	C2-C3-C4-C5 -95°; C3-C4-C5-C6 -179°; C4-C5-C6-C7 -179°; C11-C12-C13-C14 98°; C12-C13-C14-C15 170°; C13 on C14 axial; N22 on C14 equatorial; C20 on C19 equatorial	3.51
5	C2-C3-C4-C5 -98°; C3-C4-C5-C6 63°; C4-C5-C6-C7 -179°; C11-C12-C13-C14 -94°; C12-C13-C14-C15 66°	4.52

## c1cc(CC[C@@H]2CCCS2)cc(C[C@]23CCCC[C@@H]2CCN3)c1

conformer	shape	ΔE (kcal/mol)
1	C2-C3-C4-C5 85°; C3-C4-C5-C6 177°; C4-C5-C6-C7 -180°; C11-C12-C13-C14 89°; C12-C13-C14-C15 -68°; C13 on C14 axial; N22 on C14 equatorial; C20 on C19 equatorial	0.00
2	C2-C3-C4-C5 -89°; C3-C4-C5-C6 -61°; C4-C5-C6-C7 -71°; C11-C12-C13-C14 -77°; C12-C13-C14-C15 -59°; C13 on C14 axial; N22 on C14 equatorial; C20 on C19 equatorial	0.00
3	C2-C3-C4-C5 -88°; C3-C4-C5-C6 -62°; C4-C5-C6-C7 -71°; C11-C12-C13-C14 -74°; C12-C13-C14-C15 -56°; C13 on C14 axial; N22 on C14 equatorial; C20 on C19 equatorial	0.05
4	C2-C3-C4-C5 109°; C3-C4-C5-C6 -64°; C4-C5-C6-C7 -169°; C11-C12-C13-C14 83°; C12-C13-C14-C15 -72°; C13 on C14 axial; N22 on C14 equatorial; C20 on C19 equatorial	0.66
5	C2-C3-C4-C5 -20°; C3-C4-C5-C6 -176°; C4-C5-C6-C7 -180°; C11-C12-C13-C14 105°; C12-C13-C14-C15 -55°; C13 on C14 axial; N22 on C14 equatorial; C20 on C19 equatorial	2.48

## Nc1cccc(C(=O)CF)c1

conformer	shape	ΔE (kcal/mol)
1	H12-N1-C2-C3 -28°; C5-C6-C7-O8 165°; C6-C7-C9-F10 -43°	0.00
2	H12-N1-C2-C3 -27°; C5-C6-C7-O8 -13°; C6-C7-C9-F10 -42°	0.27